**Calculated effects of one substituent (gas phase, 298.15 K, ±0.5 kcal/mol)**

**Bond dissociation enthalpy**

substituent	molecule	product	bond dissociation enthalpy (kcal/mol)
isopropyl	CC(C)N1CCOC(C#N)C1	CC(C)N1[CH]COC(C#N)C1 + [H]	92.4
cyclopropyl	N#CC1CN(C2CC2)CCO1	N#CC1CN(C2CC2)[CH]CO1 + [H]	93.3
benzyl	N#CC1CN(Cc2ccccc2)CCO1	N#CC1CN(Cc2ccccc2)[CH]CO1 + [H]	93.5
ethynyl	C#CN1CCOC(C#N)C1	C#CN1[CH]COC(C#N)C1 + [H]	94.3
carboxy	N#CC1CN(C(=O)O)CCO1	N#CC1CN(C(=O)O)[CH]CO1 + [H]	95.0
methylsulfonyl	CS(=O)(=O)N1CCOC(C#N)C1	CS(=O)(=O)N1[CH]COC(C#N)C1 + [H]	95.3
acetamido	CC(=O)NN1CCOC(C#N)C1	CC(=O)NN1[CH]COC(C#N)C1 + [H]	95.4
methoxy	CON1CCOC(C#N)C1	CON1[CH]COC(C#N)C1 + [H]	96.5

substituent	molecule	product	bond dissociation enthalpy (kcal/mol)
methoxycarbonyl	COC(=O)C(N)C(=O)NCF	COC(=O)[CH]N + O=[C]NCF	69.7
4-pyridyl	NC(C(=O)NCF)c1ccncc1	N[CH]c1ccncc1 + O=[C]NCF	69.8
cyano	N#CC(N)C(=O)NCF	N#C[CH]N + O=[C]NCF	69.9
phenyl	NC(C(=O)NCF)c1ccccc1	N[CH]c1ccccc1 + O=[C]NCF	71.4
chloro	NC(Cl)C(=O)NCF	N[CH]Cl + O=[C]NCF	82.7
H	NCC(=O)NCF	[CH2]N + O=[C]NCF	83.4
methyl	CC(N)C(=O)NCF	C[CH]N + O=[C]NCF	83.6
bromo	NC(Br)C(=O)NCF	N[CH]Br + O=[C]NCF	83.8

**Proton affinity**

substituent	molecule	product	proton affinity (kcal/mol)
trifluoromethyl	COc1ccc(C(F)(F)F)nn1	COc1ccc(C(F)(F)F)[nH+]n1	213.1
fluoro	COc1ccc(F)nn1	COc1ccc(F)[nH+]n1	213.4
methylsulfonyl	COc1ccc(S(C)(=O)=O)nn1	COc1ccc(S(C)(=O)=O)[nH+]n1	215.4
hydroxy	COc1ccc(O)nn1	COc1ccc(O)[nH+]n1	219.6
methoxycarbonyl	COC(=O)c1ccc(OC)nn1	COC(=O)c1ccc(OC)n[nH+]1	224.8
hydroxymethyl	COc1ccc(CO)nn1	COc1ccc(CO)[nH+]n1	228.3
cyclopropyl	COc1ccc(C2CC2)nn1	COc1ccc(C2CC2)[nH+]n1	229.7
isopropyl	COc1ccc(C(C)C)nn1	COc1ccc(C(C)C)[nH+]n1	229.9